Conformers, computed (gas phase, atoms numbered as in the SMILES, hydrogens last, machine-learned potential, ±0.004 eV)

CO[C@@](C)(Oc1c(Cl)ccc2c(C)ccc(C)c12)C(C)=O:

| conformer | shape | ΔE (eV) |
| --- | --- | --- |
| 1 | C1-O2-C3-C4 -38°; O2-C3-O5-C6 -118°; C3-O5-C6-C7 -80°; O2-C3-C19-C20 -66° | 0.000 |
| 2 | C1-O2-C3-C4 55°; O2-C3-O5-C6 -126°; C3-O5-C6-C7 -77°; O2-C3-C19-C20 -73° | 0.025 |
| 3 | C1-O2-C3-C4 -31°; O2-C3-O5-C6 -85°; C3-O5-C6-C7 92°; O2-C3-C19-C20 -51° | 0.039 |
| 4 | C1-O2-C3-C4 178°; O2-C3-O5-C6 -130°; C3-O5-C6-C7 -72°; O2-C3-C19-C20 89° | 0.081 |
| 5 | C1-O2-C3-C4 -42°; O2-C3-O5-C6 111°; C3-O5-C6-C7 79°; O2-C3-C19-C20 -43° | 0.085 |

OCc1ccc(S)nn1:

| conformer | shape | ΔE (eV) |
| --- | --- | --- |
| 1 | H10-O1-C2-C3 0°; O1-C2-C3-C4 180°; C5-C6-S7-H15 -179°; hydrogen bond O1-H···N9 1.99 Å | 0.000 |
| 2 | H10-O1-C2-C3 -180°; O1-C2-C3-C4 -1°; C5-C6-S7-H15 180° | 0.064 |
| 3 | H10-O1-C2-C3 65°; O1-C2-C3-C4 75°; C5-C6-S7-H15 -180° | 0.067 |
| 4 | H10-O1-C2-C3 4°; O1-C2-C3-C4 177°; C5-C6-S7-H15 0°; hydrogen bond O1-H···N9 1.99 Å | 0.067 |
| 5 | H10-O1-C2-C3 63°; O1-C2-C3-C4 78°; C5-C6-S7-H15 1° | 0.133 |

CCc1ncccc1N:

| conformer | shape | ΔE (eV) |
| --- | --- | --- |
| 1 | C1-C2-C3-N4 4°; C7-C8-N9-H18 23° | 0.000 |
| 2 | C1-C2-C3-N4 100°; C7-C8-N9-H18 155° | 0.003 |
| 3 | C1-C2-C3-N4 94°; C7-C8-N9-H18 -151° | 0.005 |

NCCSC(=O)C[N+](=O)[O-]:

| conformer | shape | ΔE (eV) |
| --- | --- | --- |
| 1 | H11-N1-C2-C3 170°; N1-C2-C3-S4 63°; C2-C3-S4-C5 82°; C3-S4-C5-O6 -1°; S4-C5-C7-N8 162° | 0.000 |
| 2 | H11-N1-C2-C3 -170°; N1-C2-C3-S4 -63°; C2-C3-S4-C5 -83°; C3-S4-C5-O6 -3°; S4-C5-C7-N8 168° | 0.004 |
| 3 | H11-N1-C2-C3 60°; N1-C2-C3-S4 -62°; C2-C3-S4-C5 -81°; C3-S4-C5-O6 -3°; S4-C5-C7-N8 173° | 0.017 |
| 4 | H11-N1-C2-C3 79°; N1-C2-C3-S4 -178°; C2-C3-S4-C5 -80°; C3-S4-C5-O6 -1°; S4-C5-C7-N8 178° | 0.042 |
| 5 | H11-N1-C2-C3 73°; N1-C2-C3-S4 -178°; C2-C3-S4-C5 81°; C3-S4-C5-O6 6°; S4-C5-C7-N8 64° | 0.044 |

O=C(O)[C@@]1(NC(Br)(Br)c2c[nH]c(S)n2)CS[C@@H]2CC[C@@H]21:

| conformer | shape | ΔE (eV) |
| --- | --- | --- |
| 1 | O1-C2-O3-H21 -174°; O1-C2-C4-N5 124°; C2-C4-N5-C6 124°; C4-N5-C6-Br7 76°; N5-C6-C9-C10 149°; hydrogen bond O3-H···N14 1.74 Å | 0.000 |
| 2 | O1-C2-O3-H21 -2°; O1-C2-C4-N5 134°; C2-C4-N5-C6 -79°; C4-N5-C6-Br7 166°; N5-C6-C9-C10 129° | 0.076 |
| 3 | O1-C2-O3-H21 -2°; O1-C2-C4-N5 47°; C2-C4-N5-C6 80°; C4-N5-C6-Br7 -39°; N5-C6-C9-C10 -149°; hydrogen bond N5-H···N14 2.11 Å | 0.078 |
| 4 | O1-C2-O3-H21 164°; O1-C2-C4-N5 -154°; C2-C4-N5-C6 97°; C4-N5-C6-Br7 -158°; N5-C6-C9-C10 140°; hydrogen bond O3-H···N5 2.08 Å | 0.093 |
| 5 | O1-C2-O3-H21 -1°; O1-C2-C4-N5 50°; C2-C4-N5-C6 85°; C4-N5-C6-Br7 -171°; N5-C6-C9-C10 -136° | 0.111 |

O=C(O)[C@@]1(NC(Br)(Br)c2c[nH]c(S)n2)CS[C@@H]2CC[C@H]21:

| conformer | shape | ΔE (eV) |
| --- | --- | --- |
| 1 | O1-C2-O3-H21 -3°; O1-C2-C4-N5 147°; C2-C4-N5-C6 -79°; C4-N5-C6-Br7 -80°; N5-C6-C9-C10 154°; hydrogen bond N5-H···N14 2.10 Å | 0.000 |
| 2 | O1-C2-O3-H21 -3°; O1-C2-C4-N5 147°; C2-C4-N5-C6 -79°; C4-N5-C6-Br7 -79°; N5-C6-C9-C10 149°; hydrogen bond N5-H···N14 2.13 Å | 0.003 |
| 3 | O1-C2-O3-H21 1°; O1-C2-C4-N5 -42°; C2-C4-N5-C6 -87°; C4-N5-C6-Br7 53°; N5-C6-C9-C10 147° | 0.113 |
| 4 | O1-C2-O3-H21 -4°; O1-C2-C4-N5 130°; C2-C4-N5-C6 -75°; C4-N5-C6-Br7 62°; N5-C6-C9-C10 140° | 0.134 |
| 5 | O1-C2-O3-H21 -2°; O1-C2-C4-N5 45°; C2-C4-N5-C6 82°; C4-N5-C6-Br7 -167°; N5-C6-C9-C10 -136° | 0.144 |